Computed conformers (gas phase, atoms numbered as in the SMILES, hydrogens last, ±0.1 kcal/mol)

**CC(=O)NCN(C[C@H]1C[C@H](NO)C[C@@H]1C#N)[C@@H]1CCCNC1**

{"conformer": "1", "shape": "C1-C2-N4-C5 -176°; C2-N4-C5-N6 -105°; N4-C5-N6-C7 73°; C5-N6-C7-C8 -133°; N6-C7-C8-C9 58°; N6 on C17 equatorial", "delta_e_kcal_per_mol": 0.00}
{"conformer": "2", "shape": "C1-C2-N4-C5 -180°; C2-N4-C5-N6 95°; N4-C5-N6-C7 -65°; C5-N6-C7-C8 -164°; N6-C7-C8-C9 55°; N6 on C17 equatorial", "delta_e_kcal_per_mol": 0.45}
{"conformer": "3", "shape": "C1-C2-N4-C5 -172°; C2-N4-C5-N6 75°; N4-C5-N6-C7 -151°; C5-N6-C7-C8 86°; N6-C7-C8-C9 -77°; N6 on C17 equatorial", "delta_e_kcal_per_mol": 0.95}
{"conformer": "4", "shape": "C1-C2-N4-C5 11°; C2-N4-C5-N6 71°; N4-C5-N6-C7 -165°; C5-N6-C7-C8 84°; N6-C7-C8-C9 68°; N6 on C17 equatorial", "delta_e_kcal_per_mol": 1.22}
{"conformer": "5", "shape": "C1-C2-N4-C5 11°; C2-N4-C5-N6 114°; N4-C5-N6-C7 -84°; C5-N6-C7-C8 80°; N6-C7-C8-C9 62°; N6 on C17 equatorial", "delta_e_kcal_per_mol": 1.87}

**CC(=O)NCN(C[C@H]1C[C@@H](NO)C[C@H]1C#N)[C@@H]1CCCNC1**

{"conformer": "1", "shape": "C1-C2-N4-C5 -172°; C2-N4-C5-N6 82°; N4-C5-N6-C7 -142°; C5-N6-C7-C8 81°; N6-C7-C8-C9 61°; N6 on C17 equatorial", "delta_e_kcal_per_mol": 0.00}
{"conformer": "2", "shape": "C1-C2-N4-C5 -175°; C2-N4-C5-N6 112°; N4-C5-N6-C7 -69°; C5-N6-C7-C8 159°; N6-C7-C8-C9 -169°", "delta_e_kcal_per_mol": 1.83}
{"conformer": "3", "shape": "C1-C2-N4-C5 177°; C2-N4-C5-N6 101°; N4-C5-N6-C7 60°; C5-N6-C7-C8 74°; N6-C7-C8-C9 78°", "delta_e_kcal_per_mol": 5.13}
{"conformer": "4", "shape": "C1-C2-N4-C5 -177°; C2-N4-C5-N6 -88°; N4-C5-N6-C7 -61°; C5-N6-C7-C8 99°; N6-C7-C8-C9 166°", "delta_e_kcal_per_mol": 6.18}

**COc1ccc(B(O)OC(N)=O)cc1Cl**

{"conformer": "1", "shape": "C1-O2-C3-C4 -1°; C5-C6-B7-O8 0°; C6-B7-O8-H21 180°; C6-B7-O9-C10 -179°; B7-O9-C10-N11 179°; hydrogen bond O8-H···O12 1.83 Å", "delta_e_kcal_per_mol": 0.00}
{"conformer": "2", "shape": "C1-O2-C3-C4 0°; C5-C6-B7-O8 179°; C6-B7-O8-H21 -180°; C6-B7-O9-C10 179°; B7-O9-C10-N11 -179°; hydrogen bond O8-H···O12 1.84 Å", "delta_e_kcal_per_mol": 0.38}
{"conformer": "3", "shape": "C1-O2-C3-C4 0°; C5-C6-B7-O8 -165°; C6-B7-O8-H21 -179°; C6-B7-O9-C10 43°; B7-O9-C10-N11 -153°", "delta_e_kcal_per_mol": 7.72}
{"conformer": "4", "shape": "C1-O2-C3-C4 0°; C5-C6-B7-O8 -176°; C6-B7-O8-H21 -177°; C6-B7-O9-C10 -176°; B7-O9-C10-N11 -54°", "delta_e_kcal_per_mol": 8.87}
{"conformer": "5", "shape": "C1-O2-C3-C4 0°; C5-C6-B7-O8 0°; C6-B7-O8-H21 0°; C6-B7-O9-C10 177°; B7-O9-C10-N11 -17°; hydrogen bond N11-H···O8 1.97 Å", "delta_e_kcal_per_mol": 8.92}